# Enthalpies of isomers (computed, gas phase, 298.15 K, ±1.7 kJ/mol)

## C8H15BrO

isomer	enthalpy above the lowest of these (kJ/mol)
CC(=O)C[C@H](Br)CC(C)C	0
C=C(C)[C@H](Br)CCCCO	82
OCCCC[C@H](Br)C1CC1	115
CC(C)CC[C@H](Br)[C@H]1CO1	126
CC(C)(C)CC[C@H](Br)C=O	33

## C11H20N2O

isomer	enthalpy above the lowest of these (kJ/mol)
O/N=C/C[C@H]1CC[C@@H]2CCCN[C@H]2C1	0
O/N=C/C[C@H]1CC[C@H]2CCCN[C@@H]2C1	27
O/N=C/C[C@H]1CC[C@@H]2CCCN[C@@H]2C1	7
O/N=C/C[C@H]1CC[C@H]2CCCN[C@H]2C1	17

## C20H20N3P

isomer	enthalpy above the lowest of these (kJ/mol)
CP(C)N(c1ccc(/C=C\c2cccnc2)cc1)c1cccnc1	11
CP(C)N(c1ccc(/C=C/c2cccnc2)cc1)c1cccnc1	0

## C7H13ClO2

isomer	enthalpy above the lowest of these (kJ/mol)
COC(CCl)(OC)C1CC1	173
CC(C)(C)CC(=O)[C@H](O)Cl	0
CC(C)[C@H](O)CC(=O)CCl	20
CO[C@](O)(Cl)CC1CCC1	105
O[C@H](CCl)[C@H](O)CC1CC1	105